Enthalpies of isomers of C5H8O3S, computed (isolated molecules, 298.15 K, ±0.19 kcal/mol)

isomer: relative enthalpy (kcal/mol)
CS/C=C/C(=O)OCO: 0.0
CS/C=C\C(=O)OCO: 0.1